Conformers, computed (gas phase, atoms numbered as in the SMILES, hydrogens last, ±0.1 kcal/mol)

**O=C(N[C@]12CCCCC[C@@H]1[C@H]1CCCN[C@@H]1C2)N1CCCN1**

| conformer | shape | ΔE (kcal/mol) |
| --- | --- | --- |
| 1 | O1-C2-N3-C4 -9°; C2-N3-C4-C5 -63°; O1-C2-N18-C19 -34°; C10 on C11 equatorial; C17 on C16 equatorial | 0.00 |
| 2 | O1-C2-N3-C4 7°; C2-N3-C4-C5 -67°; O1-C2-N18-C19 21°; C10 on C11 equatorial; C17 on C16 equatorial | 0.46 |
| 3 | O1-C2-N3-C4 -6°; C2-N3-C4-C5 -60°; O1-C2-N18-C19 29° | 2.89 |
| 4 | O1-C2-N3-C4 -12°; C2-N3-C4-C5 -60°; O1-C2-N18-C19 -140°; C10 on C11 equatorial; C17 on C16 equatorial | 3.25 |

**C[S@](=O)COCOC[N+](=O)[O-]**

| conformer | shape | ΔE (kcal/mol) |
| --- | --- | --- |
| 1 | C1-S2-C4-O5 47°; S2-C4-O5-C6 70°; C4-O5-C6-O7 54°; O5-C6-O7-C8 -129°; C6-O7-C8-N9 -78° | 0.00 |
| 2 | C1-S2-C4-O5 179°; S2-C4-O5-C6 -123°; C4-O5-C6-O7 62°; O5-C6-O7-C8 69°; C6-O7-C8-N9 84° | 0.29 |
| 3 | C1-S2-C4-O5 52°; S2-C4-O5-C6 168°; C4-O5-C6-O7 77°; O5-C6-O7-C8 65°; C6-O7-C8-N9 -85° | 1.22 |
| 4 | C1-S2-C4-O5 -69°; S2-C4-O5-C6 -90°; C4-O5-C6-O7 -77°; O5-C6-O7-C8 -62°; C6-O7-C8-N9 88° | 1.38 |
| 5 | C1-S2-C4-O5 -65°; S2-C4-O5-C6 -172°; C4-O5-C6-O7 69°; O5-C6-O7-C8 68°; C6-O7-C8-N9 81° | 2.24 |

**NCCC(=O)O/N=C/OC(F)(F)F**

| conformer | shape | ΔE (kcal/mol) |
| --- | --- | --- |
| 1 | H14-N1-C2-C3 168°; N1-C2-C3-C4 66°; C2-C3-C4-O5 4°; C3-C4-O6-N7 -178°; C4-O6-N7-C8 -176° | 0.00 |
| 2 | H14-N1-C2-C3 -168°; N1-C2-C3-C4 -67°; C2-C3-C4-O5 -2°; C3-C4-O6-N7 1°; C4-O6-N7-C8 -180° | 0.04 |
| 3 | H14-N1-C2-C3 76°; N1-C2-C3-C4 -64°; C2-C3-C4-O5 -10°; C3-C4-O6-N7 174°; C4-O6-N7-C8 162° | 0.05 |
| 4 | H14-N1-C2-C3 -169°; N1-C2-C3-C4 -66°; C2-C3-C4-O5 -5°; C3-C4-O6-N7 176°; C4-O6-N7-C8 176° | 0.22 |
| 5 | H14-N1-C2-C3 75°; N1-C2-C3-C4 -67°; C2-C3-C4-O5 -2°; C3-C4-O6-N7 1°; C4-O6-N7-C8 180° | 0.32 |

**NCCC(=O)O/N=C\OC(F)(F)F**

| conformer | shape | ΔE (kcal/mol) |
| --- | --- | --- |
| 1 | H14-N1-C2-C3 74°; N1-C2-C3-C4 -66°; C2-C3-C4-O5 -2°; C3-C4-O6-N7 180°; C4-O6-N7-C8 180° | 0.00 |
| 2 | H14-N1-C2-C3 -75°; N1-C2-C3-C4 64°; C2-C3-C4-O5 9°; C3-C4-O6-N7 -177°; C4-O6-N7-C8 -172° | 0.05 |
| 3 | H14-N1-C2-C3 62°; N1-C2-C3-C4 -63°; C2-C3-C4-O5 -9°; C3-C4-O6-N7 -179°; C4-O6-N7-C8 -178° | 0.68 |
| 4 | H14-N1-C2-C3 -169°; N1-C2-C3-C4 -67°; C2-C3-C4-O5 -1°; C3-C4-O6-N7 0°; C4-O6-N7-C8 180° | 0.80 |
| 5 | H14-N1-C2-C3 61°; N1-C2-C3-C4 -66°; C2-C3-C4-O5 -2°; C3-C4-O6-N7 0°; C4-O6-N7-C8 178° | 1.54 |

**Oc1cc(C(F)(F)F)cc2cnncc12**

| conformer | shape | ΔE (kcal/mol) |
| --- | --- | --- |
| 1 | H16-O1-C2-C3 1°; C3-C4-C5-F6 59° | 0.00 |
| 2 | H16-O1-C2-C3 -179°; C3-C4-C5-F6 180° | 1.44 |

**C=CCCOCOCc1cccs1**

| conformer | shape | ΔE (kcal/mol) |
| --- | --- | --- |
| 1 | C1-C2-C3-C4 119°; C2-C3-C4-O5 178°; C3-C4-O5-C6 -175°; C4-O5-C6-O7 -65°; O5-C6-O7-C8 -62° | 0.00 |
| 2 | C1-C2-C3-C4 120°; C2-C3-C4-O5 -67°; C3-C4-O5-C6 150°; C4-O5-C6-O7 -67°; O5-C6-O7-C8 -66° | 0.41 |
| 3 | C1-C2-C3-C4 2°; C2-C3-C4-O5 174°; C3-C4-O5-C6 92°; C4-O5-C6-O7 -71°; O5-C6-O7-C8 -68° | 1.38 |
| 4 | C1-C2-C3-C4 0°; C2-C3-C4-O5 -179°; C3-C4-O5-C6 179°; C4-O5-C6-O7 67°; O5-C6-O7-C8 65° | 1.40 |
| 5 | C1-C2-C3-C4 -116°; C2-C3-C4-O5 -175°; C3-C4-O5-C6 -84°; C4-O5-C6-O7 -70°; O5-C6-O7-C8 -66° | 2.27 |